Conformers of N#C[C@@H]1CCCC[C@H]1Br (computed, isolated molecules, atoms numbered as in the SMILES, hydrogens last, machine-learned potential, ±0.1 kcal/mol)

conformer: shape | ΔE (kcal/mol)
1: C2 on C3 axial; Br9 on C8 axial | 0.00
2: C2 on C3 equatorial; Br9 on C8 equatorial | 0.62
3: differs in other angles | 6.56
4: differs in other angles | 7.57